## Conformers of CC(=O)CC(=O)/C=C/Oc1ccccc1 (computed, gas phase, atoms numbered as in the SMILES, hydrogens last, ±0.1 kcal/mol)

conformer: shape, ΔE (kcal/mol)
1: C1-C2-C4-C5 -80°; C2-C4-C5-O6 98°; C4-C5-C7-C8 3°; C7-C8-O9-C10 -165°; C8-O9-C10-C11 31°, 0.00
2: C1-C2-C4-C5 -77°; C2-C4-C5-O6 97°; C4-C5-C7-C8 6°; C7-C8-O9-C10 0°; C8-O9-C10-C11 94°, 1.31
3: C1-C2-C4-C5 -84°; C2-C4-C5-O6 105°; C4-C5-C7-C8 -179°; C7-C8-O9-C10 1°; C8-O9-C10-C11 -100°, 1.80
4: C1-C2-C4-C5 81°; C2-C4-C5-O6 -100°; C4-C5-C7-C8 179°; C7-C8-O9-C10 -168°; C8-O9-C10-C11 37°, 2.06